## Calculated electron affinities of radicals (gas phase, 298.15 K, ±2 kJ/mol)

radical,anion,electron affinity (kJ/mol)
[CH2]C(=O)NC(F)C[Si](C)(C)C,[CH2-]C(=O)NC(F)C[Si](C)(C)C,194
[NH]C(=O)c1ncc[nH]1,[NH-]C(=O)c1ncc[nH]1,305
NC(=O)C1=NC=C[N]1,NC(=O)c1ncc[n-]1,307
CC(=O)[N]C(F)C[Si](C)(C)C,CC(=O)[N-]C(F)C[Si](C)(C)C,313